Computed electron affinities of radicals (isolated molecules, 298.15 K, ±2 kJ/mol)

radical: anion | electron affinity (kJ/mol)
[C]#CCNS(=O)(=O)CC(=O)OC: [C-]#CCNS(=O)(=O)CC(=O)OC | 366.0
C#CC[N]S(=O)(=O)CC(=O)OC: C#CC[N-]S(=O)(=O)CC(=O)OC | 332.5
C#CCNS(=O)(=O)[CH]C(=O)OC: C#CCNS(=O)(=O)[CH-]C(=O)OC | 297.5
[C]#CCNS(=O)(=O)CC(C)(C)C: [C-]#CCNS(=O)(=O)CC(C)(C)C | 365.0
C#CC[N]S(=O)(=O)CC(C)(C)C: C#CC[N-]S(=O)(=O)CC(C)(C)C | 310.3
C#CCNS(=O)(=O)[CH]C(C)(C)C: C#CCNS(=O)(=O)[CH-]C(C)(C)C | 206.4
[C]#CCNS(=O)(=O)CC(C)=O: [C-]#CCNS(=O)(=O)CC(C)=O | 374.5
C#CC[N]S(=O)(=O)CC(C)=O: C#CC[N-]S(=O)(=O)CC(C)=O | 341.1
C#CCNS(=O)(=O)[CH]C(C)=O: C#CCNS(=O)(=O)[CH-]C(C)=O | 309.9
C#CCNS(=O)(=O)CC([CH2])=O: C#CCNS(=O)(=O)CC([CH2-])=O | 276.1
[C]#CCNS(=O)(=O)CC=C: [C-]#CCNS(=O)(=O)CC=C | 363.3
C#CC[N]S(=O)(=O)CC=C: C#CC[N-]S(=O)(=O)CC=C | 311.9
C#CCNS(=O)(=O)[CH]C=C: C#CCNS(=O)(=O)[CH-]C=C | 209.5
[C]#CCNS(=O)(=O)CCC: [C-]#CCNS(=O)(=O)CCC | 361.6
C#CC[N]S(=O)(=O)CCC: C#CC[N-]S(=O)(=O)CCC | 305.4
C#CCNS(=O)(=O)[CH]CC: C#CCNS(=O)(=O)[CH-]CC | 203.0
[C]#CCNS(=O)(=O)CCO: [C-]#CCNS(=O)(=O)CCO | 378.7
C#CC[N]S(=O)(=O)CCO: C#CC[N-]S(=O)(=O)CCO | 334.0
C#CCNS(=O)(=O)[CH]CO: C#CCNS(=O)(=O)[CH-]CO | 251.7
[C]#CCNS(=O)(=O)CCc1ccccc1: [C-]#CCNS(=O)(=O)CCc1ccccc1 | 376.2
C#CC[N]S(=O)(=O)CCc1ccccc1: C#CC[N-]S(=O)(=O)CCc1ccccc1 | 319.0
C#CCNS(=O)(=O)[CH]Cc1ccccc1: C#CCNS(=O)(=O)[CH-]Cc1ccccc1 | 216.7
[C]#CCNS(=O)(=O)CF: [C-]#CCNS(=O)(=O)CF | 362.1
C#CC[N]S(=O)(=O)CF: C#CC[N-]S(=O)(=O)CF | 334.7
C#CCNS(=O)(=O)[CH]F: C#CCNS(=O)(=O)[CH-]F | 211.2